Reaction enthalpies from bond strengths, computed (gas phase, 298.15 K, bond dissociation enthalpies in kJ/mol, ±2 kJ/mol)

COCC(O)CCO + chloromethane (CCl) -> COCC(O)CC(C)O + hydrogen chloride (Cl); broken C-H in COCC(O)CCO 401, C-Cl in chloromethane (CCl) 350; formed C-C in COCC(O)CC(C)O 370, H-Cl in hydrogen chloride (Cl) 431; ΔH 751 - 801 = -50 kJ/mol

COCC(O)CN(C)C + chlorine (ClCl) -> hydrogen chloride (Cl) + CN(C)CC(O)COCCl; broken H-C in COCC(O)CN(C)C 403, Cl-Cl in chlorine (ClCl) 242; formed H-Cl in hydrogen chloride (Cl) 431, C-Cl in CN(C)CC(O)COCCl 349; ΔH 645 - 780 = -135 kJ/mol

COCC(O)COC(C)=O + methane (C) -> COCC(C)O + methyl acetate (COC(C)=O); broken C-C in COCC(O)COC(C)=O 361, C-H in methane (C) 438; formed C-C in COCC(C)O 366, C-H in methyl acetate (COC(C)=O) 416; ΔH 799 - 782 = 17 kJ/mol

COCC(O)CSC + hydrogen chloride (Cl) -> CSCC(O)CCl + methanol (CO); broken C-O in COCC(O)CSC 362, Cl-H in hydrogen chloride (Cl) 431; formed C-Cl in CSCC(O)CCl 357, O-H in methanol (CO) 438; ΔH 793 - 795 = -2 kJ/mol

COOCC(C)O + hydrogen bromide (Br) -> bromomethane (CBr) + CC(O)COO; broken C-O in COOCC(C)O 282, Br-H in hydrogen bromide (Br) 365; formed C-Br in bromomethane (CBr) 294, O-H in CC(O)COO 360; ΔH 647 - 654 = -7 kJ/mol

COOCC(O)CBr + hydrogen bromide (Br) -> COOCC(Br)CBr + water (O); broken C-O in COOCC(O)CBr 393, Br-H in hydrogen bromide (Br) 365; formed C-Br in COOCC(Br)CBr 279, O-H in water (O) 496; ΔH 758 - 775 = -17 kJ/mol